Bond dissociation enthalpies, computed (isolated molecules, 298.15 K, machine-learned potential, ±1.9 kJ/mol):

**CC(C)(C)C1=CC1F**

| bond | radicals formed | bond dissociation enthalpy (kJ/mol) |
| --- | --- | --- |
| C-C | [CH3] (methyl radical) + C[C](C)C1=CC1F | 314 |
| C-C | C[C](C)C (tert-butyl radical) + FC1[C]=C1 | 419 |
| C-F | CC(C)(C)C1=C[CH]1 + [F] (fluorine atom) | 499 |
| C-H | [CH2]C(C)(C)C1=CC1F + [H] (hydrogen atom) | 431 |
| C-H | CC(C)(C)C1=[C]C1F + [H] (hydrogen atom) | 454 |
| C-H | CC(C)(C)C1=C[C]1F + [H] (hydrogen atom) | 437 |

**CC(C)C1=CC1Br**

| bond | radicals formed | bond dissociation enthalpy (kJ/mol) |
| --- | --- | --- |
| C-C | [CH3] (methyl radical) + C[CH]C1=CC1Br | 315 |
| C-C | C[CH]C (isopropyl radical) + BrC1[C]=C1 | 432 |
| C-Br | CC(C)C1=C[CH]1 + [Br] (bromine atom) | 313 |
| C-H | [CH2]C(C)C1=CC1Br + [H] (hydrogen atom) | 430 |
| C-H | C[C](C)C1=CC1Br + [H] (hydrogen atom) | 347 |
| C-H | CC(C)C1=[C]C1Br + [H] (hydrogen atom) | 459 |
| C-H | CC(C)C1=C[C]1Br + [H] (hydrogen atom) | 411 |

**CC(C)C1=CC1C=O**

| bond | radicals formed | bond dissociation enthalpy (kJ/mol) |
| --- | --- | --- |
| C-C | [CH3] (methyl radical) + C[CH]C1=CC1C=O | 313 |
| C-C | C[CH]C (isopropyl radical) + O=CC1[C]=C1 | 428 |
| C-C | CC(C)C1=C[CH]1 + [CH]=O (formyl radical) | 368 |
| C-H | [CH2]C(C)C1=CC1C=O + [H] (hydrogen atom) | 429 |
| C-H | C[C](C)C1=CC1C=O + [H] (hydrogen atom) | 344 |
| C-H | CC(C)C1=[C]C1C=O + [H] (hydrogen atom) | 455 |
| C-H | CC(C)C1=C[C]1C=O + [H] (hydrogen atom) | 380 |
| C-H | CC(C)C1=CC1[C]=O + [H] (hydrogen atom) | 376 |